**Computed proton affinities (gas phase, 298.15 K, from a machine-learned potential, ±0.6 kcal/mol)**

**C=CCC(CO)Cc1ccc(C)cc1**

ion formed: atom; proton affinity (kcal/mol)
- C=CCC(C[OH2+])Cc1ccc(C)cc1: O; 203.2

**CCCNC(=O)OCC#N**

- CCCNC(=[OH+])OCC#N: O; 199.6

**CCCNS(=O)(=O)c1cccc(OC(C)=O)c1**

- CCCNS(=O)(=[OH+])c1cccc(OC(C)=O)c1: O; 200.9
- CCCNS(=O)(=O)c1cccc(OC(C)=[OH+])c1: O; 196.0

**NC(CCc1ccccc1)CC1CC1**

- [NH3+]C(CCc1ccccc1)CC1CC1: N; 232.9